# Heats of reaction (calculated, gas phase, 298.15 K, ±0.7 kcal/mol)

| reaction | reaction enthalpy (kcal/mol) |
| --- | --- |
| CSC(C)CCc1ccccc1 + C (methane) ⇌ CCC(C)SC + Cc1ccccc1 (toluene) | 4.2 |
| CSC(C)CCc1ccccc1 + ClCl (chlorine) ⇌ CSC(C)C(Cl)Cc1ccccc1 + Cl (hydrogen chloride) | -30.5 |
| CSC(C)CCc1ccccc1 + ClCl (chlorine) ⇌ CSC(C)CCc1cccc(Cl)c1 + Cl (hydrogen chloride) | -29.8 |
| CSC(C)CCc1ccccc1 + C (methane) ⇌ CCCc1ccccc1 + CCSC | 5.6 |
| O=C(CBr)Nc1cccc(Br)c1 + ClCl (chlorine) ⇌ O=C(CBr)Nc1cc(Br)ccc1Cl + Cl (hydrogen chloride) | -29.2 |
| O=C(CBr)Nc1cccc(Br)c1 + Cl (hydrogen chloride) ⇌ O=C(CBr)Nc1cccc(Cl)c1 + Br (hydrogen bromide) | 1.1 |
| O=C(CBr)Nc1cccc(Br)c1 + O (water) ⇌ Nc1cccc(Br)c1 + O=C(O)CBr | 5.2 |
| O=C(CBr)Nc1cccc(Br)c1 + O[N+](=O)[O-] (nitric acid) ⇌ O=C(CBr)Nc1ccc([N+](=O)[O-])c(Br)c1 + O (water) | -23.3 |
| O=C(Cl)CC(F)F + O (water) ⇌ O=C(O)CC(F)F + Cl (hydrogen chloride) | -10.7 |
| O=C(Cl)CC(F)F + C (methane) ⇌ CCC(=O)Cl + FCF | 4.9 |
| O=C(Cl)CC(F)F + ClCl (chlorine) ⇌ O=C(Cl)CC(F)(F)Cl + Cl (hydrogen chloride) | -27.5 |
| O=C(Cl)CC(F)F + C (methane) ⇌ CC(=O)Cl (acetyl chloride) + CC(F)F | -2.0 |